# Computed conformers (isolated molecules, atoms numbered as in the SMILES, hydrogens last, from a machine-learned potential, ±0.4 kJ/mol)

## NN[C@@H]1[C@@H]2CCCC[C@@H]2CC[C@@H]1F

| conformer | shape | energy above the lowest (kJ/mol) |
| --- | --- | --- |
| 1 | H14-N1-N2-C3 34°; N1-N2-C3-C4 -53°; N2 on C3 equatorial; C5 on C4 axial; C8 on C9 equatorial; F13 on C12 axial; C3 on C4 equatorial; C10 on C9 axial | 0.0 |
| 2 | H14-N1-N2-C3 28°; N1-N2-C3-C4 -162°; N2 on C3 equatorial; C5 on C4 axial; C8 on C9 equatorial; F13 on C12 axial; C3 on C4 equatorial; C10 on C9 axial | 6.0 |
| 3 | H14-N1-N2-C3 -153°; N1-N2-C3-C4 -163°; N2 on C3 equatorial; C5 on C4 axial; C8 on C9 equatorial; F13 on C12 axial; C3 on C4 equatorial; C10 on C9 axial | 6.8 |
| 4 | H14-N1-N2-C3 -76°; N1-N2-C3-C4 -50°; N2 on C3 equatorial; C5 on C4 axial; C8 on C9 equatorial; F13 on C12 axial; C3 on C4 equatorial; C10 on C9 axial | 10.9 |
| 5 | H14-N1-N2-C3 161°; N1-N2-C3-C4 -93°; N2 on C3 axial; C5 on C4 equatorial; C8 on C9 axial; F13 on C12 equatorial; C3 on C4 axial; C10 on C9 equatorial | 14.0 |

## NN[C@@H]1[C@@H]2CCCC[C@@H]2CC[C@H]1F

| conformer | shape | energy above the lowest (kJ/mol) |
| --- | --- | --- |
| 1 | H14-N1-N2-C3 -32°; N1-N2-C3-C4 -71°; N2 on C3 equatorial; C5 on C4 axial; C8 on C9 equatorial; F13 on C12 equatorial; C3 on C4 equatorial; C10 on C9 axial | 0.0 |
| 2 | H14-N1-N2-C3 156°; N1-N2-C3-C4 -69°; N2 on C3 equatorial; C5 on C4 axial; C8 on C9 equatorial; F13 on C12 equatorial; C3 on C4 equatorial; C10 on C9 axial | 0.8 |
| 3 | H14-N1-N2-C3 -82°; N1-N2-C3-C4 -155°; N2 on C3 equatorial; C5 on C4 axial; C8 on C9 equatorial; F13 on C12 equatorial; C3 on C4 equatorial; C10 on C9 axial | 5.4 |
| 4 | H14-N1-N2-C3 89°; N1-N2-C3-C4 -57°; N2 on C3 equatorial; C5 on C4 axial; C8 on C9 equatorial; F13 on C12 equatorial; C3 on C4 equatorial; C10 on C9 axial | 14.5 |
| 5 | H14-N1-N2-C3 -33°; N1-N2-C3-C4 84°; N2 on C3 equatorial; C5 on C4 axial; C8 on C9 equatorial; F13 on C12 equatorial; C3 on C4 equatorial; C10 on C9 axial | 21.7 |

## NN[C@@H]1[C@@H]2CCCC[C@H]2CC[C@@H]1F

| conformer | shape | energy above the lowest (kJ/mol) |
| --- | --- | --- |
| 1 | H14-N1-N2-C3 -87°; N1-N2-C3-C4 -92°; N2 on C3 axial; C5 on C4 equatorial; C8 on C9 equatorial; F13 on C12 equatorial; C3 on C4 equatorial; C10 on C9 equatorial | 0.0 |
| 2 | H14-N1-N2-C3 -89°; N1-N2-C3-C4 -178° | 22.1 |
| 3 | H14-N1-N2-C3 89°; N1-N2-C3-C4 62°; N2 on C3 axial; C5 on C4 equatorial; C8 on C9 equatorial; F13 on C12 equatorial; C3 on C4 equatorial; C10 on C9 equatorial | 26.2 |
| 4 | H14-N1-N2-C3 -81°; N1-N2-C3-C4 -149° | 28.8 |

## NN[C@@H]1[C@@H]2CCCC[C@H]2CC[C@H]1F

| conformer | shape | energy above the lowest (kJ/mol) |
| --- | --- | --- |
| 1 | H14-N1-N2-C3 -30°; N1-N2-C3-C4 -165°; N2 on C3 axial; C5 on C4 equatorial; C8 on C9 equatorial; F13 on C12 axial; C3 on C4 equatorial; C10 on C9 equatorial | 0.0 |
| 2 | H14-N1-N2-C3 154°; N1-N2-C3-C4 57°; N2 on C3 axial; C5 on C4 equatorial; C8 on C9 equatorial; F13 on C12 axial; C3 on C4 equatorial; C10 on C9 equatorial | 5.5 |
| 3 | H14-N1-N2-C3 71°; N1-N2-C3-C4 -176°; N2 on C3 axial; C5 on C4 equatorial; C8 on C9 equatorial; F13 on C12 axial; C3 on C4 equatorial; C10 on C9 equatorial | 9.4 |
| 4 | H14-N1-N2-C3 61°; N1-N2-C3-C4 -102°; N2 on C3 axial; C5 on C4 equatorial; C8 on C9 equatorial; F13 on C12 axial; C3 on C4 equatorial; C10 on C9 equatorial | 13.0 |

## NN[C@@H]1[C@@]23CC[C@@H]2CN[C@@H](OC(F)(F)F)CC[C@H]3CNC[C@@]1(N)Cl

| conformer | shape | energy above the lowest (kJ/mol) |
| --- | --- | --- |
| 1 | H25-N1-N2-C3 159°; N1-N2-C3-C4 -76°; N9-C10-O11-C12 -172°; C10-O11-C12-F13 156°; C21-C22-N23-H48 55° | 0.0 |
| 2 | H25-N1-N2-C3 -39°; N1-N2-C3-C4 -115°; N9-C10-O11-C12 -167°; C10-O11-C12-F13 157°; C21-C22-N23-H48 57° | 27.0 |
| 3 | H25-N1-N2-C3 -38°; N1-N2-C3-C4 -130°; N9-C10-O11-C12 -87°; C10-O11-C12-F13 -65°; C21-C22-N23-H48 -69° | 28.2 |
| 4 | H25-N1-N2-C3 -67°; N1-N2-C3-C4 -78°; N9-C10-O11-C12 -133°; C10-O11-C12-F13 62°; C21-C22-N23-H48 59° | 37.1 |
| 5 | H25-N1-N2-C3 175°; N1-N2-C3-C4 -92°; N9-C10-O11-C12 94°; C10-O11-C12-F13 -48°; C21-C22-N23-H48 -52° | 46.5 |

## NN[C@@H]1[C@@]23CC[C@@H]2CN[C@H](OC(F)(F)F)CC[C@@H]3CNC[C@@]1(N)Cl

| conformer | shape | energy above the lowest (kJ/mol) |
| --- | --- | --- |
| 1 | H25-N1-N2-C3 169°; N1-N2-C3-C4 -78°; N9-C10-O11-C12 92°; C10-O11-C12-F13 -174°; C21-C22-N23-H48 -174° | 0.0 |
| 2 | H25-N1-N2-C3 -27°; N1-N2-C3-C4 -82°; N9-C10-O11-C12 94°; C10-O11-C12-F13 66°; C21-C22-N23-H48 61° | 5.1 |
| 3 | H25-N1-N2-C3 167°; N1-N2-C3-C4 -78°; N9-C10-O11-C12 168°; C10-O11-C12-F13 -158°; C21-C22-N23-H48 -174° | 8.1 |
| 4 | H25-N1-N2-C3 107°; N1-N2-C3-C4 -171°; N9-C10-O11-C12 -52°; C10-O11-C12-F13 -55°; C21-C22-N23-H48 173° | 27.3 |
| 5 | H25-N1-N2-C3 -87°; N1-N2-C3-C4 -119°; N9-C10-O11-C12 84°; C10-O11-C12-F13 56°; C21-C22-N23-H48 71°; hydrogen bond N2-H···N23 2.15 Å | 40.1 |